**Conformers, computed (gas phase, atoms numbered as in the SMILES, hydrogens last, from a machine-learned potential, ±0.4 kJ/mol)**

**C[Si](C)(C)[C@H]1CCCCC[C@H](/N=C/c2ccco2)C1**

{"conformer": "1", "shape": "C1-Si2-C5-C6 57°; C10-C11-N12-C13 111°; N12-C13-C14-C15 -2°", "delta_e_kj_per_mol": 0.00}
{"conformer": "2", "shape": "C1-Si2-C5-C6 -59°; C10-C11-N12-C13 123°; N12-C13-C14-C15 0°", "delta_e_kj_per_mol": 0.43}
{"conformer": "3", "shape": "C1-Si2-C5-C6 59°; C10-C11-N12-C13 114°; N12-C13-C14-C15 1°", "delta_e_kj_per_mol": 0.54}
{"conformer": "4", "shape": "C1-Si2-C5-C6 -176°; C10-C11-N12-C13 113°; N12-C13-C14-C15 1°", "delta_e_kj_per_mol": 1.75}
{"conformer": "5", "shape": "C1-Si2-C5-C6 56°; C10-C11-N12-C13 129°; N12-C13-C14-C15 -179°", "delta_e_kj_per_mol": 2.67}

**C[Si](C)(C)[C@H]1CCCCC[C@@H](/N=C\c2ccco2)C1**

{"conformer": "1", "shape": "C1-Si2-C5-C6 168°; C10-C11-N12-C13 -142°; N12-C13-C14-C15 176°", "delta_e_kj_per_mol": 0.00}
{"conformer": "2", "shape": "C1-Si2-C5-C6 -71°; C10-C11-N12-C13 -88°; N12-C13-C14-C15 14°", "delta_e_kj_per_mol": 0.14}
{"conformer": "3", "shape": "C1-Si2-C5-C6 60°; C10-C11-N12-C13 -156°; N12-C13-C14-C15 -180°", "delta_e_kj_per_mol": 3.41}
{"conformer": "4", "shape": "C1-Si2-C5-C6 -173°; C10-C11-N12-C13 -88°; N12-C13-C14-C15 12°", "delta_e_kj_per_mol": 3.77}
{"conformer": "5", "shape": "C1-Si2-C5-C6 71°; C10-C11-N12-C13 -87°; N12-C13-C14-C15 -177°", "delta_e_kj_per_mol": 5.28}

**C[Si](C)(C)[C@H]1CCCCC[C@@H]1/N=C/C1CCC1**

{"conformer": "1", "shape": "C1-Si2-C5-C6 -53°; C10-C11-N12-C13 109°; N12-C13-C14-C15 -126°", "delta_e_kj_per_mol": 0.00}
{"conformer": "2", "shape": "C1-Si2-C5-C6 -175°; C10-C11-N12-C13 103°; N12-C13-C14-C15 -12°", "delta_e_kj_per_mol": 0.91}
{"conformer": "3", "shape": "C1-Si2-C5-C6 -53°; C10-C11-N12-C13 107°; N12-C13-C14-C15 107°", "delta_e_kj_per_mol": 1.06}
{"conformer": "4", "shape": "C1-Si2-C5-C6 -89°; C10-C11-N12-C13 101°; N12-C13-C14-C15 -108°", "delta_e_kj_per_mol": 4.77}
{"conformer": "5", "shape": "C1-Si2-C5-C6 34°; C10-C11-N12-C13 104°; N12-C13-C14-C15 1°", "delta_e_kj_per_mol": 5.11}

**C[Si](C)(C)[C@H]1CCCCC[C@@H]1/N=C\C1CCC1**

{"conformer": "1", "shape": "C1-Si2-C5-C6 179°; C10-C11-N12-C13 103°; N12-C13-C14-C15 179°", "delta_e_kj_per_mol": 0.00}
{"conformer": "2", "shape": "C1-Si2-C5-C6 41°; C10-C11-N12-C13 94°; N12-C13-C14-C15 85°", "delta_e_kj_per_mol": 2.13}
{"conformer": "3", "shape": "C1-Si2-C5-C6 -83°; C10-C11-N12-C13 99°; N12-C13-C14-C15 176°", "delta_e_kj_per_mol": 3.30}
{"conformer": "4", "shape": "C1-Si2-C5-C6 -173°; C10-C11-N12-C13 102°; N12-C13-C14-C15 145°", "delta_e_kj_per_mol": 3.78}
{"conformer": "5", "shape": "C1-Si2-C5-C6 -78°; C10-C11-N12-C13 90°; N12-C13-C14-C15 138°", "delta_e_kj_per_mol": 6.10}